## Computed geometry (gas phase, Å, at the energy minimum)

17
C6H9NS
H -0.664 1.010 -1.040
H 0.860 1.984 2.280
H -1.113 -3.202 -2.870
H 1.828 -1.592 -0.334
C 0.727 1.476 1.327
C -0.491 -1.727 -1.264
H -1.353 1.959 1.116
H 1.624 0.036 -1.015
S 1.816 0.035 1.372
H -1.044 0.423 1.933
H 1.059 2.150 0.535
H -1.970 0.058 -0.325
C 1.311 -0.645 -0.214
C -0.814 -2.496 -2.137
C -0.928 0.344 -0.206
C -0.722 1.067 1.115
N -0.128 -0.882 -0.275

Structure: C#CN1CCCSC1